Electron affinities of radicals, calculated (gas phase, 298.15 K, ±0.018 eV)

radical: anion, electron affinity (eV)
CC([CH]C=O)c1ccco1: CC([CH-]C=O)c1ccco1, 1.961
CC([CH]C=O)c1cccs1: CC([CH-]C=O)c1cccs1, 2.045
CC([CH]C=O)CN: CC([CH-]C=O)CN, 1.933
CC([CH]C=O)C[SiH3]: CC([CH-]C=O)C[SiH3], 1.951
CC(F)[CH]C=O: CC(F)[CH-]C=O, 2.198
CC([NH])CC=O: CC([NH-])CC=O, 1.295
CC(N)[CH]C=O: CC(N)[CH-]C=O, 1.966
CC([O])CC=O: CC([O-])CC=O, 2.384
CC(O)[CH]C=O: CC(O)[CH-]C=O, 2.237
CC([S])CC=O: CC([S-])CC=O, 2.462
CC(S)[CH]C=O: CC(S)[CH-]C=O, 2.150
CC([SiH3])[CH]C=O: CC([SiH3])[CH-]C=O, 1.889
CCC(C)[CH]C=O: CCC(C)[CH-]C=O, 1.834